# Isomers (calculated, gas phase, 298.15 K, ±0.2 kcal/mol)

## C13H25N3O3S

| isomer | ΔH relative to the lowest isomer listed (kcal/mol) |
| --- | --- |
| CS(=O)(=O)[C@@]12CCCC[C@]13[C@@H](NN)CCO[C@H]3NCC2 | 25.7 |
| CS(=O)(=O)[C@@]12CCCC[C@@]13[C@H](NCC2)OCC[C@H]3NN | 22.5 |
| CS(=O)(=O)[C@@]12CCCC[C@@]13[C@@H](NN)CCO[C@@H]3NCC2 | 2.8 |
| CS(=O)(=O)[C@@]12CCCC[C@@]13[C@@H](NN)CCO[C@H]3NCC2 | 0.0 |

## C10H12N2

| isomer | ΔH relative to the lowest isomer listed (kcal/mol) |
| --- | --- |
| NC/C=C\C=C/c1ccncc1 | 4.1 |
| NC/C=C/C=C\c1ccncc1 | 2.4 |
| NC/C=C\C=C\c1ccncc1 | 1.6 |
| NC/C=C/C=C/c1ccncc1 | 0.0 |

## C12H22N2

| isomer | ΔH relative to the lowest isomer listed (kcal/mol) |
| --- | --- |
| CN[C@@H]1C[C@@H]2NC[C@@H]3CCCC[C@H]3[C@H]21 | 9.4 |
| CN[C@@H]1C[C@@H]2NC[C@H]3CCCC[C@H]3[C@H]21 | 5.8 |
| CN[C@@H]1C[C@@H]2NC[C@@H]3CCCC[C@@H]3[C@H]21 | 5.1 |
| CN[C@@H]1C[C@@H]2NC[C@@H]3CCCC[C@H]3[C@@H]21 | 0.0 |

## C9H10O3S

| isomer | ΔH relative to the lowest isomer listed (kcal/mol) |
| --- | --- |
| C[S@@](=O)[C@H](C(=O)O)c1ccccc1 | 0.6 |
| C[S@@](=O)[C@@H](C(=O)O)c1ccccc1 | 0.0 |